Computed forces (nN, ±0.014) and positions (pm), a distorted molecule. Atoms in the order of the SMILES, hydrogens last

COC(=O)[C@@H](O)/C=C/c1ccc([N+](=O)[O-])cc1

Energy above the relaxed shape: 46 zJ

atom  Fx (nN)  Fy (nN)  Fz (nN)  x (pm)  y (pm)  z (pm)
C1    -0.090   -0.002   -0.049   -250.1  -415.8  -25.7
O2    0.170    0.128    -0.216   -161.7  -324.4  -92.4
C3    -0.862   0.400    1.103    -222.1  -221.7  -151.2
O4    -0.547   -0.343   -0.173   -341.3  -203.4  -152.7
C5    4.612    -4.584   -4.372   -129.7  -120.9  -211.0
O6    -1.407   1.112    0.383    -194.8  -28.3   -287.3
C7    -0.114   1.107    1.118    -30.2   -69.8   -115.0
C8    0.336    0.188    0.251    -22.2   61.0    -89.5
C9    0.066    0.080    -0.134   67.2    123.5   8.5
C10   -0.017   0.021    -0.033   139.4   49.9    103.4
C11   0.032    -0.034   0.031    223.7   112.9   193.3
C12   0.014    -0.013   0.037    235.3   251.1   188.2
N13   -0.001   0.046    -0.026   324.6   318.1   283.3
O14   -0.005   -0.008   0.002    385.2   248.3   363.3
O15   -0.001   -0.023   0.012    333.2   439.9   276.7
C16   -0.041   -0.024   -0.027   164.9   327.6   96.9
C17   0.064    -0.009   0.059    80.7    262.7   7.6
H18   0.020    0.009    -0.014   -186.6  -494.5  13.0
H19   0.024    -0.008   0.015    -322.8  -455.5  -95.9
H20   0.007    0.007    -0.016   -302.1  -364.9  55.0
H21   -1.730   1.622    2.411    -65.2   -186.7  -288.8
H22   -0.317   0.372    -0.238   -288.2  -44.0   -268.3
H23   -0.141   -0.089   -0.151   32.0    -142.2  -63.9
H24   -0.043   0.014    0.062    -85.2   127.6   -147.0
H25   -0.001   -0.033   0.010    129.0   -57.5   108.0
H26   -0.015   0.030    -0.022   279.6   57.3    266.9
H27   0.002    0.015    -0.001   176.4   434.8   96.6
H28   -0.018   0.014    -0.021   25.0    320.6   -64.7